**Computed geometry (isolated molecules, Å, at the energy minimum)**

C[Si@](CC=O)(CS(N)(=O)=O)c1nnc(CO)c2c1CCCS2, C12H19N3O4S2Si

Rotational constants (GHz): 0.386, 0.128, 0.107

41
C12H19N3O4S2Si
C 1.668 -0.246 -2.170
Si 0.841 0.830 -0.897
C 0.316 2.469 -1.662
C 1.268 3.043 -2.651
O 1.962 4.019 -2.461
C 1.955 1.099 0.611
S 3.319 2.190 0.345
N 2.628 3.668 0.333
O 4.172 2.139 1.491
O 3.824 1.877 -0.959
C -0.761 0.020 -0.275
N -1.848 0.659 -0.716
N -3.061 0.205 -0.397
C -3.201 -0.865 0.361
C -4.623 -1.270 0.648
O -5.553 -0.423 0.035
C -2.101 -1.586 0.874
C -0.834 -1.136 0.538
C 0.416 -1.838 1.001
C 0.209 -3.317 1.291
C -0.828 -3.518 2.380
S -2.474 -2.983 1.857
H 1.018 -0.357 -3.039
H 2.607 0.209 -2.484
H 1.889 -1.245 -1.794
H 0.107 3.189 -0.872
H -0.622 2.224 -2.167
H 1.319 2.525 -3.624
H 2.430 0.156 0.886
H 1.401 1.467 1.475
H 3.097 4.287 0.977
H 2.501 4.046 -0.605
H -4.768 -2.300 0.304
H -4.771 -1.273 1.733
H -5.036 0.248 -0.434
H 0.789 -1.345 1.904
H 1.192 -1.725 0.244
H -0.103 -3.839 0.385
H 1.153 -3.754 1.617
H -0.948 -4.570 2.632
H -0.550 -2.978 3.284

C[Si@](CCCO)(CNN)c1cncnc1NO, C9H19N5O2Si

Rotational constants (GHz): 0.462, 0.396, 0.286

36
C9H19N5O2Si
C 1.880 -1.340 1.129
Si 0.308 -0.635 0.405
C -0.754 0.169 1.737
C -0.728 1.700 1.833
C 0.492 2.244 2.538
O 1.651 1.847 1.811
C -0.591 -2.167 -0.306
N -2.058 -2.117 -0.269
N -2.706 -3.221 -0.910
C 0.783 0.456 -1.047
C 2.096 0.903 -1.175
N 2.585 1.560 -2.235
C 1.710 1.767 -3.214
N 0.426 1.426 -3.229
C -0.027 0.786 -2.148
N -1.358 0.407 -2.236
O -2.039 0.467 -1.004
H 2.460 -1.877 0.377
H 1.627 -2.048 1.921
H 2.505 -0.562 1.563
H -0.472 -0.263 2.704
H -1.787 -0.135 1.557
H -1.601 2.046 2.390
H -0.795 2.137 0.836
H 0.538 1.852 3.560
H 0.434 3.334 2.591
H 2.418 2.263 2.208
H -0.300 -2.244 -1.357
H -0.215 -3.072 0.193
H -2.371 -2.138 0.693
H -2.743 -3.002 -1.897
H -2.125 -4.050 -0.816
H 2.804 0.719 -0.378
H 2.077 2.281 -4.093
H -1.845 0.983 -2.910
H -2.275 -0.476 -0.823

C[Si@](CCCO)(CNO)[C@@H]1CCc2nnoc2NC1, C11H22N4O3Si

Rotational constants (GHz): 0.627, 0.161, 0.155

41
C11H22N4O3Si
C -1.549 -1.207 2.058
Si -0.167 -0.498 1.019
C 0.384 -1.712 -0.296
C 0.648 -3.142 0.189
C 1.581 -3.892 -0.745
O 2.891 -3.311 -0.751
C 1.275 -0.059 2.168
N 2.571 -0.049 1.470
O 3.041 -1.406 1.429
C -0.738 1.102 0.186
C -1.992 0.880 -0.675
C -2.812 2.140 -0.942
C -2.061 3.213 -1.649
N -2.663 4.106 -2.499
N -1.872 4.980 -2.915
O -0.569 4.692 -2.315
C -0.756 3.617 -1.558
N 0.303 3.156 -0.831
C 0.427 1.716 -0.593
H -2.419 -1.475 1.458
H -1.875 -0.497 2.820
H -1.211 -2.110 2.570
H -0.363 -1.733 -1.097
H 1.291 -1.302 -0.752
H -0.294 -3.690 0.263
H 1.095 -3.141 1.187
H 1.645 -4.947 -0.472
H 1.217 -3.829 -1.770
H 3.415 -3.762 -0.087
H 1.107 0.961 2.532
H 1.313 -0.710 3.049
H 3.253 0.392 2.077
H 3.030 -1.640 0.492
H -0.989 1.785 1.009
H -2.654 0.162 -0.187
H -1.693 0.432 -1.627
H -3.182 2.519 0.015
H -3.689 1.895 -1.541
H 1.168 3.600 -1.096
H 1.362 1.586 -0.049
H 0.530 1.178 -1.544